## Isomers (calculated, gas phase, 298.15 K, ±1.1 kJ/mol)

### C9H13NO

| isomer | ΔH relative to the lowest isomer listed (kJ/mol) |
| --- | --- |
| CC(C)[C@H](C=O)/C=C\CC#N | 7.1 |
| CC(C)[C@H](C=O)/C=C/CC#N | 0.0 |

### C6H8O3

| isomer | ΔH relative to the lowest isomer listed (kJ/mol) |
| --- | --- |
| C=C(O)/C=C\CC(=O)O | 2.3 |
| C=C(O)/C=C/CC(=O)O | 0.0 |

### C6H9FO

| isomer | ΔH relative to the lowest isomer listed (kJ/mol) |
| --- | --- |
| C=CO[C@H](C)/C=C\F | 67.9 |
| C=CC[C@H](F)CC=O | 0.0 |

### C11H20N4OS3

| isomer | ΔH relative to the lowest isomer listed (kJ/mol) |
| --- | --- |
| NC[C@]12CCC[C@H](C(N)=O)[C@@H]1N[C@@H](S[C@@H]1S[C@@H]1N)S2 | 13.5 |
| NC[C@]12CCC[C@H](C(N)=O)[C@H]1N[C@H](S[C@@H]1S[C@H]1N)S2 | 8.8 |
| NC[C@]12CCC[C@H](C(N)=O)[C@@H]1N[C@@H](S[C@H]1S[C@H]1N)S2 | 6.0 |
| NC[C@]12CCC[C@H](C(N)=O)[C@H]1N[C@@H](S[C@H]1S[C@H]1N)S2 | 0.0 |

### C16H29N2O3PS

| isomer | ΔH relative to the lowest isomer listed (kJ/mol) |
| --- | --- |
| CN(C)[C@H]1CCCC[C@@]1(COc1cc[nH]c1)[P@](C)CS(C)(=O)=O | 20.2 |
| CN(C)[C@H]1CCCC[C@@]1(COc1cc[nH]c1)[P@@](C)CS(C)(=O)=O | 4.7 |
| CN(C)[C@H]1CCCC[C@]1(COc1cc[nH]c1)[P@](C)CS(C)(=O)=O | 3.1 |
| CN(C)[C@H]1CCCC[C@]1(COc1cc[nH]c1)[P@@](C)CS(C)(=O)=O | 0.0 |

### C5H8BNO5S

| isomer | ΔH relative to the lowest isomer listed (kJ/mol) |
| --- | --- |
| C[S@](=O)[C@@H]1C(=O)NC(=O)[C@@H]1B(O)O | 23.0 |
| C[S@](=O)[C@H]1C(=O)NC(=O)[C@H]1B(O)O | 14.0 |
| C[S@](=O)[C@H]1C(=O)NC(=O)[C@@H]1B(O)O | 5.0 |
| C[S@](=O)[C@@H]1C(=O)NC(=O)[C@H]1B(O)O | 0.0 |